One bond to hydrogen stretched or pressed, calculated positions (nm) and forces (kJ/mol/nm, ±9). Atoms in the order of the SMILES, hydrogens last

| molecule | bond | relaxed length (nm) | length (nm) | force on H, away from its neighbour (kJ/mol/nm) | energy above the relaxed shape (kJ/mol) |
| --- | --- | --- | --- | --- | --- |
| C[Si](C)(C)[C@H](O)/C=C/[N+](=O)[O-] | C4–H20 | 0.1090 | 0.1003 | 3592 | 14.4 |

# C[Si](C)(C)[C@H](O)/C=C/[N+](=O)[O-]

24
positions, forces
C 0.0227 0.1764 0.1019 14 16 2
Si 0.0775 -0.0011 0.0937 41 -34 5
C 0.2594 -0.0182 0.1287 1 30 19
C -0.0239 -0.1094 0.2067 3334 -372 589
C 0.0494 -0.0618 -0.0862 -4 -1 30
O 0.1260 0.0252 -0.1690 -8 -12 -52
C -0.0949 -0.0635 -0.1195 3 34 -25
C -0.1537 0.0250 -0.1997 7 -49 28
N -0.2966 0.0180 -0.2242 -9 27 2
O -0.3417 0.1021 -0.3012 1 -20 10
O -0.3629 -0.0685 -0.1686 6 5 -11
H -0.0844 0.1859 0.0836 -3 2 -3
H 0.0438 0.2186 0.2003 -7 -1 -10
H 0.0753 0.2361 0.0274 -7 -11 12
H 0.2835 0.0200 0.2280 -3 -10 -14
H 0.2912 -0.1223 0.1243 -1 -19 0
H 0.3176 0.0380 0.0557 10 10 -9
H -0.0058 -0.0829 0.3109 67 -4 10
H 0.0019 -0.2148 0.1949 67 11 13
H -0.1222 -0.0993 0.1894 -3517 374 -625
H 0.0875 -0.1646 -0.0913 2 2 -4
H 0.1220 -0.0072 -0.2595 4 13 37
H -0.1569 -0.1394 -0.0734 -6 -7 2
H -0.1063 0.1066 -0.2514 6 12 -9